**Interaction energies, calculated (isolated molecules, molecules kept rigid in the shapes that they have in contact, zero with the same shapes far apart, ±0.004 eV)**

C#CC[C@@H]1C=N1 and CC=O, C···O

distance (Å): energy (eV)
- 2.54: -0.126
- 2.74: -0.213
- 2.94: -0.233
- 3.14: -0.222
- 3.34: -0.198
- 3.64: -0.157
- 3.94: -0.121
- 4.44: -0.077
- 4.94: -0.048
- 5.94: -0.020
- 6.94: -0.010
- 8.94: -0.004

FC(F)(F)C=S and ClC(Cl)Cl, S···Cl

- 3.39: -0.108
- 3.59: -0.152
- 3.79: -0.163
- 3.99: -0.155
- 4.19: -0.140
- 4.49: -0.113
- 4.79: -0.087
- 5.29: -0.055
- 5.79: -0.035
- 6.79: -0.015
- 7.79: -0.008
- 9.79: -0.003

O=C(Br)CO and O=c1cc[nH]c(=O)[nH]1, Br···H

- 2.41: -0.270
- 2.61: -0.454
- 2.81: -0.496
- 3.01: -0.471
- 3.21: -0.419
- 3.51: -0.332
- 3.81: -0.255
- 4.31: -0.162
- 4.81: -0.106
- 5.81: -0.048
- 6.81: -0.025
- 8.81: -0.010

C=C[C@@H](Br)CC and CC, C···C

- 3.36: -0.043
- 3.56: -0.068
- 3.76: -0.074
- 3.96: -0.071
- 4.16: -0.064
- 4.46: -0.051
- 4.76: -0.039
- 5.26: -0.024
- 5.76: -0.015
- 6.76: -0.006
- 7.76: -0.003
- 9.76: -0.001

C[C@@](N)(Cl)C#N and CO, Cl···O

- 2.93: -0.249
- 3.13: -0.351
- 3.33: -0.377
- 3.53: -0.360
- 3.73: -0.323
- 4.03: -0.256
- 4.33: -0.194
- 4.83: -0.117
- 5.33: -0.071
- 6.33: -0.029
- 7.33: -0.015
- 9.33: -0.006

CC(C)C1=CC1 and OC=O, C···H

- 1.84: -0.096
- 2.04: -0.203
- 2.24: -0.228
- 2.44: -0.215
- 2.64: -0.187
- 2.94: -0.141
- 3.24: -0.102
- 3.74: -0.058
- 4.24: -0.033
- 5.24: -0.012
- 6.24: -0.005
- 8.24: -0.001